Conformers (calculated, isolated molecules, atoms numbered as in the SMILES, hydrogens last, from a machine-learned potential, ±0.1 kcal/mol)

C=C(C)c1cc(S(C)(=O)=O)[nH]n1

conformer: shape | energy above the lowest (kcal/mol)
- 1: C1-C2-C4-C5 -1°; C5-C6-S7-C8 79° | 0.00
- 2: C1-C2-C4-C5 178°; C5-C6-S7-C8 -78° | 0.80

C#CCCOC(=O)CCOC

- 1: C2-C3-C4-O5 -63°; C3-C4-O5-C6 -80°; C4-O5-C6-O7 -6°; O5-C6-C8-C9 -56°; C6-C8-C9-O10 -56° | 0.00
- 2: C2-C3-C4-O5 -179°; C3-C4-O5-C6 -175°; C4-O5-C6-O7 -1°; O5-C6-C8-C9 -132°; C6-C8-C9-O10 66° | 0.34
- 3: C2-C3-C4-O5 60°; C3-C4-O5-C6 79°; C4-O5-C6-O7 1°; O5-C6-C8-C9 -143°; C6-C8-C9-O10 68° | 0.38
- 4: C2-C3-C4-O5 62°; C3-C4-O5-C6 80°; C4-O5-C6-O7 0°; O5-C6-C8-C9 149°; C6-C8-C9-O10 -69° | 0.50
- 5: C2-C3-C4-O5 66°; C3-C4-O5-C6 -177°; C4-O5-C6-O7 0°; O5-C6-C8-C9 -179°; C6-C8-C9-O10 -178° | 0.98

O=Cn1nc(CC(=O)c2ccc3cncnc3c2)nc1C(F)(F)F

- 1: O1-C2-N3-N4 -180°; N4-C5-C6-C7 -100°; C5-C6-C7-O8 8°; C6-C7-C9-C10 178°; N19-C20-C21-F22 119° | 0.00
- 2: O1-C2-N3-N4 -180°; N4-C5-C6-C7 -128°; C5-C6-C7-O8 -124°; C6-C7-C9-C10 -167°; N19-C20-C21-F22 -120° | 0.24
- 3: O1-C2-N3-N4 180°; N4-C5-C6-C7 -132°; C5-C6-C7-O8 -125°; C6-C7-C9-C10 -166°; N19-C20-C21-F22 1° | 0.25
- 4: O1-C2-N3-N4 178°; N4-C5-C6-C7 -49°; C5-C6-C7-O8 121°; C6-C7-C9-C10 171°; N19-C20-C21-F22 2° | 0.67
- 5: O1-C2-N3-N4 180°; N4-C5-C6-C7 -97°; C5-C6-C7-O8 7°; C6-C7-C9-C10 -2°; N19-C20-C21-F22 120° | 1.46

CCO[C@H]1CCCO[C@H]1C(=O)O[C@]1(NC)CCCN[C@H]1F

- 1: C1-C2-O3-C4 -173°; C2-O3-C4-C5 88°; O8-C9-C10-O11 178°; C9-C10-O12-C13 176°; C10-O12-C13-N14 -55° | 0.00
- 2: C1-C2-O3-C4 -176°; C2-O3-C4-C5 165°; O8-C9-C10-O11 -127°; C9-C10-O12-C13 177°; C10-O12-C13-N14 -56° | 0.20
- 3: C1-C2-O3-C4 -169°; C2-O3-C4-C5 164°; O8-C9-C10-O11 5°; C9-C10-O12-C13 167°; C10-O12-C13-N14 61°; O3 on C4 axial; C10 on C9 equatorial; O12 on C13 equatorial; N14 on C13 axial; F21 on C20 equatorial | 1.11
- 4: C1-C2-O3-C4 68°; C2-O3-C4-C5 134°; O8-C9-C10-O11 49°; C9-C10-O12-C13 -172°; C10-O12-C13-N14 -60° | 1.16
- 5: C1-C2-O3-C4 86°; C2-O3-C4-C5 83°; O8-C9-C10-O11 -3°; C9-C10-O12-C13 172°; C10-O12-C13-N14 -177°; O3 on C4 axial; C10 on C9 equatorial; O12 on C13 equatorial; N14 on C13 axial; F21 on C20 equatorial | 2.53